## Calculated electron affinities of radicals (gas phase, 298.15 K, machine-learned potential, ±0.02 eV)

radical: anion; electron affinity (eV)
- O=CC1=Cc2cccc(C=O)c2[N]1: O=Cc1cc2cccc(C=O)c2[n-]1; 3.384
- O=CC1=Cc2cccc(CO)c2[N]1: O=Cc1cc2cccc(CO)c2[n-]1; 3.332
- O=CC1=Cc2cccc(Cc3ccccc3)c2[N]1: O=Cc1cc2cccc(Cc3ccccc3)c2[n-]1; 3.078